## Reaction enthalpies from bond strengths, calculated (isolated molecules, 298.15 K, bond dissociation enthalpies in kJ/mol, from a machine-learned potential, ±2 kJ/mol)

C[Si](C)(C)N=CC=CS + [H][H] (hydrogen) -> S (hydrogen sulfide) + C=CC=N[Si](C)(C)C; broken S-C in C[Si](C)(C)N=CC=CS 377.9, H-H in [H][H] (hydrogen) 435.4; formed S-H in S (hydrogen sulfide) 380.5, C-H in C=CC=N[Si](C)(C)C 453.7; ΔH 813.3 - 834.2 = -20.9 kJ/mol

C[Si](C)(C)N=CC=Cc1cccs1 + ClCl (chlorine) -> C[Si](C)(C)N=CC=Cc1cc(Cl)cs1 + Cl (hydrogen chloride); broken C-H in C[Si](C)(C)N=CC=Cc1cccs1 483.9, Cl-Cl in ClCl (chlorine) 242.0; formed C-Cl in C[Si](C)(C)N=CC=Cc1cc(Cl)cs1 409.3, H-Cl in Cl (hydrogen chloride) 431.1; ΔH 725.9 - 840.4 = -114.5 kJ/mol